**Bonds broken and formed (computed, isolated molecules, 298.15 K, bond dissociation enthalpies in kJ/mol, ±2 kJ/mol)**

3-bromopyridine (Brc1cccnc1) + water (O) -> Oc1ccc(Br)cn1 + hydrogen ([H][H]); broken C-H in 3-bromopyridine (Brc1cccnc1) 452.5, O-H in water (O) 496.4; formed C-O in Oc1ccc(Br)cn1 482.1, H-H in hydrogen ([H][H]) 435.4; ΔH 948.9 - 917.5 = 31.4 kJ/mol

3-ethynylpyridine (C#Cc1cccnc1) + hydrogen bromide (Br) -> bromoacetylene (C#CBr) + pyridine (c1ccncc1); broken C-C in 3-ethynylpyridine (C#Cc1cccnc1) 584.6, Br-H in hydrogen bromide (Br) 364.7; formed C-Br in bromoacetylene (C#CBr) 398.6, C-H in pyridine (c1ccncc1) 473.3; ΔH 949.3 - 871.9 = 77.4 kJ/mol